Conformers (computed, isolated molecules, atoms numbered as in the SMILES, hydrogens last, ±0.004 eV)

C=C(/C=C\S(C)(=O)=O)c1ccc(OC)cc1:

conformer: shape | relative energy (eV)
- 1: C1-C2-C3-C4 -53°; C3-C4-S5-C6 -51°; C1-C2-C9-C10 -28°; C11-C12-O13-C14 -179° | 0.000
- 2: C1-C2-C3-C4 -55°; C3-C4-S5-C6 -51°; C1-C2-C9-C10 150°; C11-C12-O13-C14 179° | 0.005
- 3: C1-C2-C3-C4 -52°; C3-C4-S5-C6 -51°; C1-C2-C9-C10 -29°; C11-C12-O13-C14 1° | 0.005
- 4: C1-C2-C3-C4 -129°; C3-C4-S5-C6 -94°; C1-C2-C9-C10 -128°; C11-C12-O13-C14 -180° | 0.049
- 5: C1-C2-C3-C4 76°; C3-C4-S5-C6 -84°; C1-C2-C9-C10 -147°; C11-C12-O13-C14 1° | 0.061

Cc1ccc([C@](N)(O)CB(O)O)cc1:

- 1: C4-C5-C6-N7 158°; C5-C6-N7-H20 -57°; C5-C6-O8-H22 -153°; C5-C6-C9-B10 -65°; C6-C9-B10-O11 149°; hydrogen bond O12-H···N7 1.94 Å | 0.000
- 2: C4-C5-C6-N7 -61°; C5-C6-N7-H20 -59°; C5-C6-O8-H22 -75°; C5-C6-C9-B10 61°; C6-C9-B10-O11 -25° | 0.145
- 3: C4-C5-C6-N7 -56°; C5-C6-N7-H20 -176°; C5-C6-O8-H22 -76°; C5-C6-C9-B10 57°; C6-C9-B10-O11 44°; hydrogen bond O8-H···O11 2.01 Å | 0.235
- 4: C4-C5-C6-N7 -3°; C5-C6-N7-H20 -177°; C5-C6-O8-H22 63°; C5-C6-C9-B10 -64°; C6-C9-B10-O11 -148° | 0.265

C[Si](C)(C)/C=C/C=N/c1ccc(Cl)cc1:

- 1: C1-Si2-C5-C6 121°; C5-C6-C7-N8 -179°; C7-N8-C9-C10 -139° | 0.000
- 2: C1-Si2-C5-C6 -121°; C5-C6-C7-N8 3°; C7-N8-C9-C10 -139° | 0.119

C[Si](C)(C)/C=C/C=N\c1ccc(Cl)cc1:

- 1: C1-Si2-C5-C6 1°; C5-C6-C7-N8 -180°; C7-N8-C9-C10 107° | 0.000
- 2: C1-Si2-C5-C6 -123°; C5-C6-C7-N8 179°; C7-N8-C9-C10 -102° | 0.001
- 3: C1-Si2-C5-C6 180°; C5-C6-C7-N8 -180°; C7-N8-C9-C10 -92° | 0.050
- 4: C1-Si2-C5-C6 -117°; C5-C6-C7-N8 -32°; C7-N8-C9-C10 116° | 0.158